Isomers, calculated (isolated molecules, 298.15 K)

**C9H10F4O3S (±0.012 eV)**

isomer	relative enthalpy (eV)
COC(=O)[C@]1(C(F)(F)F)O[C@H]2C[C@H](F)C[C@H]2S1	0.000
COC(=O)[C@]1(C(F)(F)F)O[C@H]2C[C@@H](F)C[C@H]2S1	0.111
COC(=O)[C@]1(C(F)(F)F)O[C@H]2C[C@@H](F)C[C@@H]2S1	0.477
COC(=O)[C@]1(C(F)(F)F)O[C@H]2C[C@H](F)C[C@@H]2S1	0.484

**C5H8N2O2 (±0.018 eV)**

isomer	relative enthalpy (eV)
CN(CO)C(=O)CC#N	0.000
CN(CC#N)C(=O)CO	0.210
COCCC(=O)C=[N+]=[N-]	1.960

**C17H28N2OS (±0.013 eV)**

isomer	relative enthalpy (eV)
CC[C@H]([C@H]1CCC[C@@H]2C[C@@H]21)[C@H]1CCS[C@H]1NC(=O)[C@@H]1CN1	0.000
CC[C@H]([C@H]1CCC[C@@H]2C[C@@H]21)[C@H]1CCS[C@H]1NC(=O)[C@H]1CN1	0.005
CC[C@H]([C@H]1CCC[C@@H]2C[C@@H]21)[C@@H]1CCS[C@@H]1NC(=O)[C@@H]1CN1	0.282
CC[C@H]([C@H]1CCC[C@H]2C[C@@H]21)[C@H]1CCS[C@H]1NC(=O)[C@@H]1CN1	1.188

**C7H12O2 (±0.008 eV)**

isomer	relative enthalpy (eV)
C#CC[C@H](O)[C@@H](O)CC	0.000
C#CC[C@H](O)[C@H](O)CC	0.069

**C16H19NO2S (±0.013 eV)**

isomer	relative enthalpy (eV)
C#C[C@]1(Sc2ccccc2OC)CCCC[C@H]1C(N)=O	0.000
C#C[C@]1(Sc2ccccc2OC)CCCC[C@@H]1C(N)=O	0.059

**C9H12O4 (±0.01 eV)**

isomer	relative enthalpy (eV)
CC(=O)C[C@H](O)[C@@H](O)c1ccco1	0.000
CC(=O)C[C@H](O)[C@H](O)c1ccco1	0.035

**C12H22NOPS (±0.011 eV)**

isomer	relative enthalpy (eV)
CP(C)C[C@H]1SCC[C@]2(/C=N/O)CCC[C@H]12	0.000
CP(C)C[C@H]1SCC[C@@]2(/C=N/O)CCC[C@H]12	0.065
CP(C)C[C@H]1SCC[C@]2(/C=N/O)CCC[C@@H]12	0.135
CP(C)C[C@H]1SCC[C@]2(/C=N\O)CCC[C@@H]12	0.300

**C10H18N6O (±0.012 eV)**

isomer	relative enthalpy (eV)
C=C[C@H]1CC[C@@H]([C@@H](CO)Nc2nc(N)n[nH]2)N1	0.000
C=C[C@H]1CC[C@H]([C@@H](CO)Nc2nc(N)n[nH]2)N1	0.019
C=C[C@H]1CC[C@@H]([C@H](CO)Nc2nc(N)n[nH]2)N1	0.032
C=C[C@H]1CC[C@H]([C@H](CO)Nc2nc(N)n[nH]2)N1	0.061